Acidities (calculated, gas phase, 298.15 K, machine-learned potential, ±0.5 kcal/mol)

C#CCC=CC(=O)CO

ion formed	atom	deprotonation enthalpy (kcal/mol)
C#CCC=CC(=O)[CH-]O	C	352.2
C#CCC=CC(=O)C[O-]	O	367.1
[C-]#CCC=CC(=O)CO	C	369.2

C#CCC=CC(=O)COC

ion formed	atom	deprotonation enthalpy (kcal/mol)
C#CCC=CC(=O)[CH-]OC	C	357.7
[C-]#CCC=CC(=O)COC	C	372.4

C#CCC=CC(=O)COC(F)(F)F

ion formed	atom	deprotonation enthalpy (kcal/mol)
C#CCC=CC(=O)[CH-]OC(F)(F)F	C	347.9
[C-]#CCC=CC(=O)COC(F)(F)F	C	368.3

C#CCC=CC(=O)CP(C)C

ion formed	atom	deprotonation enthalpy (kcal/mol)
C#CCC=CC(=O)[CH-]P(C)C	C	350.6
[C-]#CCC=CC(=O)CP(C)C	C	369.8